# Calculated bonds broken and formed (isolated molecules, 298.15 K, bond dissociation enthalpies in kJ/mol, ±2 kJ/mol)

O=CCC(=O)C(O)CCO + C -> CCCC(O)C(=O)CC=O + O: ΔH -29.1 kJ/mol
  broken: C-O in O=CCC(=O)C(O)CCO 402.2, C-H in C 438.0
  formed: C-C in CCCC(O)C(=O)CC=O 372.9, O-H in O 496.4